Electron affinities of radicals (calculated, isolated molecules, 298.15 K, machine-learned potential, ±0.03 eV)

radical                             anion                                electron affinity (eV)
O=C[C]1NC1c1ccc(C(F)(F)F)cc1        O=C[C-]1NC1c1ccc(C(F)(F)F)cc1        2.072
O=CC1[N]C1c1ccc(C(F)(F)F)cc1        O=CC1[N-]C1c1ccc(C(F)(F)F)cc1        2.302
O=[N+]([O-])C1[N]C1CO               O=[N+]([O-])C1[N-]C1CO               2.736
[O]CC1NC1[N+](=O)[O-]               O=[N+]([O-])C1NC1C[O-]               2.934
O=[N+]([O-])c1ccc(C2[N]C2B(O)O)cc1  O=[N+]([O-])c1ccc(C2[N-]C2B(O)O)cc1  2.280
[O]B(O)C1NC1c1ccc([N+](=O)[O-])cc1  O=[N+]([O-])c1ccc(C2NC2B([O-])O)cc1  3.878
O=[N+]([O-])c1ccc(C2[N]C2CCl)cc1    O=[N+]([O-])c1ccc(C2[N-]C2CCl)cc1    2.317